**Isomers, calculated (gas phase, 298.15 K, machine-learned potential, ±0.013 eV)**

**C14H19NO3S2**

isomer: enthalpy above the lowest of these (eV)
O=C(Oc1ccsn1)[C@@H]1CCC[C@@H]2CCOC[C@@H]2SC1: 0.137
O=C(Oc1ccsn1)[C@@H]1CCC[C@H]2CCOC[C@H]2SC1: 0.131
O=C(Oc1ccsn1)[C@@H]1CCC[C@H]2CCOC[C@@H]2SC1: 0.052
O=C(Oc1ccsn1)[C@@H]1CCC[C@@H]2CCOC[C@H]2SC1: 0.000

**C10H13N3O3S2**

COC(=O)[C@@H]1CSCS[C@H]1COc1ccnnn1: 0.019
COC(=O)[C@@H]1CSCS[C@@H]1COc1ccnnn1: 0.000

**C8H17NO**

C=CC[C@@H](CN)CCCO: 0.460
CC(=O)CC[C@@H](C)N(C)C: 0.000